**Electron affinities of radicals (calculated, gas phase, 298.15 K, machine-learned potential, ±2 kJ/mol)**

| radical | anion | electron affinity (kJ/mol) |
| --- | --- | --- |
| [CH2]C(=O)Oc1ccnc(OC)c1 | [CH2-]C(=O)Oc1ccnc(OC)c1 | 235 |